Enthalpies of isomers, computed (gas phase, 298.15 K):

C7H11N5O2S (±0.7 kcal/mol):

isomer: relative enthalpy (kcal/mol)
CC[C@@H](NC(C)=O)C(=O)Nc1nnns1: 0.0
NS(=O)(=O)[C@@H]1CCCNc2nnncc21: 37.1
NN[C@@H]1CCC[C@@H]1OC(=O)c1nnsn1: 39.2
NN[C@@H]1C[C@H]1NS(=O)(=O)c1cccnn1: 81.2

C6H11NO2 (±0.4 kcal/mol):

C=C(C)C[C@@H](N)C(=O)O: 0.0
C=CC[C@@H](N)CC(=O)O: 1.3

C6H8N2O (±0.4 kcal/mol):

CCc1[nH]ncc1C=O: 0.0
c1n[nH]c2c1CCOC2: 11.2
C[C@@H]1CNc2ocnc21: 15.2

C9H14O4S (±0.2 kcal/mol):

CS(=O)(=O)COC(=O)/C=C/C1CCC1: 0.0
CS(=O)(=O)COC(=O)/C=C\C1CCC1: 2.0

C8H8O4 (±0.5 kcal/mol):

O=C(CO)C(=O)Cc1ccco1: 0.0
C#C/C=C/C(=O)OCC(=O)OC: 17.3
C#CCC(=O)OC(=O)C[C@@H]1CO1: 34.1

C8H13NO3 (±0.2 kcal/mol):

CC[C@@H]1C(=O)NC(=O)[C@H]1COC: 0.0
CC[C@@H]1C(=O)NC(=O)[C@@H]1COC: 1.6